# Acidities, computed (gas phase, 298.15 K, from a machine-learned potential, ±2 kJ/mol)

## CSCS(=O)(=O)NCCN

ion formed: atom | deprotonation enthalpy (kJ/mol)
CSCS(=O)(=O)[N-]CCN: N | 1425.7
CS[CH-]S(=O)(=O)NCCN: C | 1478.1

## CSCS(=O)(=O)NCCO

CSCS(=O)(=O)[N-]CCO: N | 1412.4
CS[CH-]S(=O)(=O)NCCO: C | 1469.4

## CSCS(=O)(=O)NCCc1ccccc1

CSCS(=O)(=O)[N-]CCc1ccccc1: N | 1433.6
CS[CH-]S(=O)(=O)NCCc1ccccc1: C | 1488.6

## CSCS(=O)(=O)NCCl

CS[CH-]S(=O)(=O)NCCl: C | 1472.1